## Bond strengths (computed, isolated molecules, 298.15 K, ±2 kJ/mol)

### CC(=O)OBCN(C)C

bond	radicals formed	bond dissociation enthalpy (kJ/mol)
C-C	methyl radical, [CH3] + CN(C)CBO[C]=O	385.6
C-O	acetyl radical, C[C]=O + CN(C)CB[O]	319.4
B-O	CC([O])=O + [BH]CN(C)C	567.0
C-B	[BH]OC(C)=O + [CH2]N(C)C	395.6
C-N	[CH2]BOC(C)=O + C[N]C	296.6
C-N	C[N]CBOC(C)=O + methyl radical, [CH3]	326.3
C-H	[CH2]C(=O)OBCN(C)C + hydrogen atom, [H]	411.5
B-H	CC(=O)O[B]CN(C)C + hydrogen atom, [H]	443.3
C-H	CC(=O)OB[CH]N(C)C + hydrogen atom, [H]	308.6
C-H	[CH2]N(C)CBOC(C)=O + hydrogen atom, [H]	389.0

### CSc1nccc(Cc2ccccc2)n1

bond	radicals formed	bond dissociation enthalpy (kJ/mol)
C-S	methyl radical, [CH3] + [S]c1nccc(Cc2ccccc2)n1	323.0
C-S	C[S] + [c]1nccc(Cc2ccccc2)n1	362.2
C-C	CSc1n[c]ccn1 + benzyl radical, [CH2]c1ccccc1	366.7
C-C	[CH2]c1ccnc(SC)n1 + phenyl radical, [c]1ccccc1	389.2
C-H	[CH2]Sc1nccc(Cc2ccccc2)n1 + hydrogen atom, [H]	397.2
C-H	CSc1n[c]cc(Cc2ccccc2)n1 + hydrogen atom, [H]	447.0
C-H	CSc1nc[c]c(Cc2ccccc2)n1 + hydrogen atom, [H]	480.9
C-H	CSc1nccc([CH]c2ccccc2)n1 + hydrogen atom, [H]	342.8
C-H	CSc1nccc(Cc2[c]cccc2)n1 + hydrogen atom, [H]	470.8
C-H	CSc1nccc(Cc2c[c]ccc2)n1 + hydrogen atom, [H]	471.0
C-H	CSc1nccc(Cc2cc[c]cc2)n1 + hydrogen atom, [H]	472.3

### O=Cc1ccc(C(F)(F)F)nc1

bond	radicals formed	bond dissociation enthalpy (kJ/mol)
C-C	formyl radical, [CH]=O + FC(F)(F)c1cc[c]cn1	410.4
C-C	O=Cc1cc[c]nc1 + F[C](F)F	432.5
C-F	O=Cc1ccc([C](F)F)nc1 + fluorine atom, [F]	487.1
C-H	O=[C]c1ccc(C(F)(F)F)nc1 + hydrogen atom, [H]	383.0
C-H	O=Cc1[c]cc(C(F)(F)F)nc1 + hydrogen atom, [H]	476.3
C-H	O=Cc1c[c]c(C(F)(F)F)nc1 + hydrogen atom, [H]	480.3
C-H	O=Cc1[c]nc(C(F)(F)F)cc1 + hydrogen atom, [H]	453.1